**Reaction energies (computed, isolated molecules, 298.15 K, ±0.04 eV)**

reaction	reaction enthalpy (eV)	Gibbs energy of reaction (eV)
OCc1cc2ccc(C3CC3)cc2o1 + chlorine (ClCl) ⇌ OCc1cc2ccc(C3CC3Cl)cc2o1 + hydrogen chloride (Cl)	-1.202	-1.185
COc1ccc(-c2cc(C(F)(F)F)n[nH]2)cc1 + chlorine (ClCl) ⇌ COc1ccc(-c2cc(C(F)(F)F)n[nH]2)c(Cl)c1 + hydrogen chloride (Cl)	-1.226	-1.184
O=C(O)c1c[nH]c(C2CC2)n1 + methanol (CO) ⇌ COC(=O)c1c[nH]c(C2CC2)n1 + water (O)	-0.128	-0.089